A distorted molecule, computed positions (Å) and forces (meV/Å, ±9). Atoms in the order of the SMILES, hydrogens last

O=C(S)CCCl:

Energy above the relaxed shape: 810 meV

| atom | x (Å) | y (Å) | z (Å) | Fx (meV/Å) | Fy (meV/Å) | Fz (meV/Å) |
| --- | --- | --- | --- | --- | --- | --- |
| O1 | 0.359 | 0.367 | 1.738 | 1269 | -341 | 2278 |
| C2 | -0.440 | 0.495 | 0.890 | -533 | 564 | -3313 |
| S3 | -1.943 | 1.457 | 1.011 | -31 | -331 | -342 |
| C4 | -0.169 | -0.042 | -0.548 | -4622 | 801 | 800 |
| C5 | 0.971 | -0.899 | -0.569 | 4568 | 4661 | -3830 |
| Cl6 | 1.245 | -1.523 | -2.215 | -229 | -449 | -567 |
| H7 | -1.665 | 1.759 | 2.261 | -39 | 254 | 640 |
| H8 | -0.308 | 0.771 | -1.312 | 920 | -692 | 762 |
| H9 | -1.049 | -0.672 | -0.748 | -156 | 111 | -51 |
| H10 | 1.877 | -0.186 | -0.499 | -1061 | -1473 | 599 |
| H11 | 1.070 | -1.679 | 0.027 | -87 | -3106 | 3023 |